Heats of reaction (calculated, isolated molecules, 298.15 K, ±0.6 kcal/mol):

reaction: type | ΔH (kcal/mol) | Gibbs energy of reaction (kcal/mol)
C=CCOc1cnsn1 + [H][H] = CCCOc1cnsn1: hydrogenation of the C=C bond | -31.9 | -23.1
C=CCOc1cnsn1 + C = C=CC + COc1cnsn1: exchange of groups with methane | 3.7 | 1.9
C=CCOc1cnsn1 + C = C=C + CCOc1cnsn1: exchange of groups with methane | 3.1 | 2.3
C=CCOc1cnsn1 + O = CC(O)COc1cnsn1: addition of water to the C=C bond | -14.4 | -3.0
C=CCOc1cnsn1 + Cl = ClCCCOc1cnsn1: addition of hydrogen chloride to the C=C bond | -16.4 | -5.2
C=CCOc1cnsn1 + Br = CC(Br)COc1cnsn1: addition of hydrogen bromide to the C=C bond | -20.0 | -8.8
C=CCOc1cnsn1 + ClCl = C=CCOc1nsnc1Cl + Cl: chlorination of the aromatic ring | -27.2 | -26.4
C=CCOc1cnsn1 + O = OCCCOc1cnsn1: addition of water to the C=C bond | -9.6 | 1.8
C1COC(C2CO2)C1 + ClCl = ClC1(C2CO2)CCCO1 + Cl: chlorination of a saturated carbon | -35.5 | -34.9
C1COC(C2CO2)C1 + ClCl = ClC1(C2CCCO2)CO1 + Cl: chlorination of a saturated carbon | -32.7 | -32.0
C1COC(C2CO2)C1 + O = OCC(O)C1CCCO1: opening of the epoxide with water | -24.2 | -13.5
Fc1cc2ccc(S)cc2o1 + ClCl = Fc1cc2c(Cl)cc(S)cc2o1 + Cl: chlorination of the aromatic ring | -29.0 | -28.6
Fc1cc2ccc(S)cc2o1 + O[N+](=O)[O-] = O=[N+]([O-])c1cc2cc(F)oc2cc1S + O: nitration of the aromatic ring with nitric acid | -26.7 | -24.5
Fc1cc2ccc(S)cc2o1 + ClCl = Fc1oc2cc(S)ccc2c1Cl + Cl: chlorination of the aromatic ring | -24.4 | -24.1
Fc1cc2ccc(S)cc2o1 + O[N+](=O)[O-] = O=[N+]([O-])c1c(S)ccc2cc(F)oc12 + O: nitration of the aromatic ring with nitric acid | -22.7 | -20.6